## Electron affinities of radicals (computed, isolated molecules, 298.15 K, from a machine-learned potential, ±2 kJ/mol)

radical: anion, electron affinity (kJ/mol)
- CCCC(=O)O[CH]C#N: CCCC(=O)O[CH-]C#N, 167.2
- [CH2]C(=O)NCOC=CN(C)C: [CH2-]C(=O)NCOC=CN(C)C, 182.0
- CC[CH]C(=O)OCC#N: CC[CH-]C(=O)OCC#N, 205.7
- C#CCC(=O)[CH]OC(C)=O: C#CCC(=O)[CH-]OC(C)=O, 215.3
- C#CCC(=O)COC([CH2])=O: C#CCC(=O)COC([CH2-])=O, 221.9
- C#C[CH]C(=O)COC(C)=O: C#C[CH-]C(=O)COC(C)=O, 230.5
- C#CCOC(=O)[C](O)C(=O)O: C#CCOC(=O)[C-](O)C(=O)O, 272.5
- CC(=O)[N]COC=CN(C)C: CC(=O)[N-]COC=CN(C)C, 294.3
- [C]#CCC(=O)COC(C)=O: [C-]#CCC(=O)COC(C)=O, 333.0
- [C]#CCOC(=O)C(O)C(=O)O: [C-]#CCOC(=O)C(O)C(=O)O, 352.5
- C#CCOC(=O)C(O)C([O])=O: C#CCOC(=O)C(O)C(=O)[O-], 416.6